Conformers (calculated, isolated molecules, atoms numbered as in the SMILES, hydrogens last, ±0.4 kJ/mol)

CO/C(=C\c1ccc(OC)cc1)C1CC1:

conformer  shape                                                                        relative energy (kJ/mol)
1          C1-O2-C3-C4 154°; C3-C4-C5-C6 -175°; C7-C8-O9-C10 -180°; O2-C3-C13-C14 160°  0.00
2          C1-O2-C3-C4 150°; C3-C4-C5-C6 9°; C7-C8-O9-C10 180°; O2-C3-C13-C14 90°       0.14
3          C1-O2-C3-C4 175°; C3-C4-C5-C6 180°; C7-C8-O9-C10 -1°; O2-C3-C13-C14 -80°     0.59

O=C(O)/C=C/CCO:

conformer  shape                                                                                    relative energy (kJ/mol)
1          O1-C2-O3-H9 0°; O1-C2-C4-C5 -1°; C4-C5-C6-C7 -107°; C5-C6-C7-O8 65°; C6-C7-O8-H16 -57°   0.00
2          O1-C2-O3-H9 0°; O1-C2-C4-C5 -177°; C4-C5-C6-C7 110°; C5-C6-C7-O8 -66°; C6-C7-O8-H16 57°  1.61
3          O1-C2-O3-H9 0°; O1-C2-C4-C5 0°; C4-C5-C6-C7 123°; C5-C6-C7-O8 65°; C6-C7-O8-H16 -174°    3.44
4          O1-C2-O3-H9 0°; O1-C2-C4-C5 179°; C4-C5-C6-C7 122°; C5-C6-C7-O8 64°; C6-C7-O8-H16 -176°  3.74
5          O1-C2-O3-H9 0°; O1-C2-C4-C5 0°; C4-C5-C6-C7 119°; C5-C6-C7-O8 177°; C6-C7-O8-H16 179°    3.81

O=C(O)/C=C\CCO:

conformer  shape                                                                                                                   relative energy (kJ/mol)
1          O1-C2-O3-H9 0°; O1-C2-C4-C5 -18°; C4-C5-C6-C7 95°; C5-C6-C7-O8 -59°; C6-C7-O8-H16 -36°; hydrogen bond O8-H···O1 2.01 Å  0.00
2          O1-C2-O3-H9 0°; O1-C2-C4-C5 -9°; C4-C5-C6-C7 86°; C5-C6-C7-O8 179°; C6-C7-O8-H16 69°                                    7.43
3          O1-C2-O3-H9 0°; O1-C2-C4-C5 -12°; C4-C5-C6-C7 97°; C5-C6-C7-O8 61°; C6-C7-O8-H16 -176°                                  7.85
4          O1-C2-O3-H9 0°; O1-C2-C4-C5 3°; C4-C5-C6-C7 -119°; C5-C6-C7-O8 -61°; C6-C7-O8-H16 178°                                  8.19
5          O1-C2-O3-H9 0°; O1-C2-C4-C5 -12°; C4-C5-C6-C7 89°; C5-C6-C7-O8 173°; C6-C7-O8-H16 172°                                  11.21